# Bonds broken and formed (calculated, isolated molecules, 298.15 K, bond dissociation enthalpies in kJ/mol, ±2 kJ/mol)

C#CCN(C)C(=O)CC(=O)O + [H][H] → CN(C)C(=O)CC(=O)O + C#C
Broken: C-C in C#CCN(C)C(=O)CC(=O)O 482.0, H-H in [H][H] 435.4
Formed: C-H in CN(C)C(=O)CC(=O)O 389.3, C-H in C#C 557.2
ΔH = 917.4 - 946.5 = -29.1 kJ/mol

C#CC(C)CCC=O + ClCl → C#CCl + CC(Cl)CCC=O
Broken: C-C in C#CC(C)CCC=O 520.7, Cl-Cl in ClCl 242.0
Formed: C-Cl in C#CCl 458.6, C-Cl in CC(Cl)CCC=O 361.3
ΔH = 762.7 - 819.9 = -57.2 kJ/mol